# Enthalpies of isomers, computed (gas phase, 298.15 K)

## C15H13FOS (±0.012 eV)

| isomer | relative enthalpy (eV) |
| --- | --- |
| C[S@](=O)c1cccc(/C=C/c2ccc(F)cc2)c1 | 0.000 |
| C[S@](=O)c1cccc(/C=C\c2ccc(F)cc2)c1 | 0.094 |

## C8H14N2O (±0.009 eV)

| isomer | relative enthalpy (eV) |
| --- | --- |
| C=C(/C=C\NC(C)=O)N(C)C | 0.000 |
| C=C(/C=C/NC(C)=O)N(C)C | 0.145 |

## C11H11NO (±0.01 eV)

| isomer | relative enthalpy (eV) |
| --- | --- |
| C#CC/C(=N/C)Oc1ccccc1 | 0.000 |
| C#CC/C(=N\C)Oc1ccccc1 | 0.012 |

## C15H20O (±0.011 eV)

| isomer | relative enthalpy (eV) |
| --- | --- |
| CC(C)(C)C/C=C/C(=O)Cc1ccccc1 | 0.000 |
| CC(C)(C)C/C=C\C(=O)Cc1ccccc1 | 0.122 |

## C12H18FN4OPS (±0.013 eV)

| isomer | relative enthalpy (eV) |
| --- | --- |
| C[C@H](CN)[P@](C)N(O)c1snc2c1[C@H](C#N)C[C@@]2(C)F | 0.000 |
| C[C@H](CN)[P@@](C)N(O)c1snc2c1[C@H](C#N)C[C@]2(C)F | 0.185 |
| C[C@H](CN)[P@](C)N(O)c1snc2c1[C@@H](C#N)C[C@@]2(C)F | 0.190 |
| C[C@H](CN)[P@](C)N(O)c1snc2c1[C@H](C#N)C[C@]2(C)F | 0.384 |

## C21H29NO (±0.014 eV)

| isomer | relative enthalpy (eV) |
| --- | --- |
| C#C[C@H]1CCC[C@@H](C(C)(C)CCc2ccc3c(n2)CCCO3)C1 | 0.000 |
| C#C[C@H]1CCC[C@H](C(C)(C)CCc2ccc3c(n2)CCCO3)C1 | 0.048 |

## C9H17N (±0.02 eV)

| isomer | relative enthalpy (eV) |
| --- | --- |
| NC[C@H]1CC[C@@H](C2CC2)C1 | 0.000 |
| C=C[C@H](CN)CC1CCC1 | 0.521 |

## C7H13NO3 (±0.02 eV)

| isomer | relative enthalpy (eV) |
| --- | --- |
| CC(=O)C[C@H](O)CNC(C)=O | 0.000 |
| CC(=O)C[C@H](N)COC(C)=O | 0.220 |
| COC(=O)C[C@H](N)CC(C)=O | 0.344 |
| CC/C(=N\CCC(=O)O)OC | 0.474 |
| CC/N=C(\COC(C)=O)OC | 1.008 |
| CC/C(=N\CC(=O)OC)OC | 1.027 |